# Electron affinities of radicals, computed (isolated molecules, 298.15 K, machine-learned potential, ±1.8 kJ/mol)

radical           anion              electron affinity (kJ/mol)
[NH]C1CCCC1C(F)F  [NH-]C1CCCC1C(F)F  126
[NH]C1CCC1CO      [NH-]C1CCC1CO      150
NC1CCC1C[O]       NC1CCC1C[O-]       208